**Reaction thermochemistry (computed, gas phase, 298.15 K, ±2 to 4 kJ/mol)**

reaction: reaction enthalpy (kJ/mol), ΔG (kJ/mol)
O=C(O)C(=O)C(=O)c1ccc(Cl)cc1 + methylamine (CN) -> CNC(=O)C(=O)C(=O)c1ccc(Cl)cc1 + water (O): -53, -50
O=C(O)C(=O)C(=O)c1ccc(Cl)cc1 + hydrogen cyanide (C#N) -> N#CC(O)(C(=O)O)C(=O)c1ccc(Cl)cc1: -74, -22
O=C(O)C(=O)C(=O)c1ccc(Cl)cc1 + hydroxylamine (NO) -> O=C(O)C(=O)C(=NO)c1ccc(Cl)cc1 + water (O): -54, -47
O=C(O)C(=O)C(=O)c1ccc(Cl)cc1 -> O=CC(=O)c1ccc(Cl)cc1 + carbon dioxide (O=C=O): -47, -94
O=C(O)C(=O)C(=O)c1ccc(Cl)cc1 + methanol (CO) -> COC(O)(C(=O)O)C(=O)c1ccc(Cl)cc1: -76, -19
O=C(O)C(=O)C(=O)c1ccc(Cl)cc1 + water (O) -> O=C(O)C(O)(O)C(=O)c1ccc(Cl)cc1: -64, -14
O=C(O)C(=O)C(=O)c1ccc(Cl)cc1 + chlorine (ClCl) -> O=C(O)C(=O)C(=O)c1ccc(Cl)c(Cl)c1 + hydrogen chloride (Cl): -110, -106
O=C(O)C(=O)C(=O)c1ccc(Cl)cc1 + water (O) -> O=C(O)C(=O)C(O)(O)c1ccc(Cl)cc1: -38, 13
O=C(O)CC(=O)C(=O)O + chlorine (ClCl) -> O=C(O)C(=O)C(Cl)C(=O)O + hydrogen chloride (Cl): -89, -86
O=C(O)CC(=O)C(=O)O -> O=CCC(=O)O + carbon dioxide (O=C=O): -29, -77
O=C(O)CC(=O)C(=O)O + methanol (CO) -> COC(=O)C(=O)CC(=O)O + water (O): -17, -13
O=C(O)CC(=O)C(=O)O + hydrogen ([H][H]) -> O=C(O)CC(O)C(=O)O: -95, -57
O=C(O)CC(=O)C(=O)O + water (O) -> O=C(O)CC(O)(O)C(=O)O: -45, 7
O=C(O)CC(=O)C(=O)O + methylamine (CN) -> CNC(=O)C(=O)CC(=O)O + water (O): -50, -45
O=C(O)CC(=O)C(=O)O + hydrogen cyanide (C#N) -> N#CC(O)(CC(=O)O)C(=O)O: -55, -4
O=C(O)CC(=O)C(=O)O + methane (C) -> pyruvic acid (CC(=O)C(=O)O) + acetic acid (CC(=O)O): -6, -18
O=C(Oc1ccccc1)C(=O)c1ccccc1 + hydrogen cyanide (C#N) -> N#CC(O)(C(=O)Oc1ccccc1)c1ccccc1: -52, -4
O=C(Oc1ccccc1)C(=O)c1ccccc1 + nitric acid (O[N+](=O)[O-]) -> O=C(Oc1ccccc1)C(=O)c1ccc([N+](=O)[O-])cc1 + water (O): -120, -113
O=C(Oc1ccccc1)C(=O)c1ccccc1 + methane (C) -> acetophenone (CC(=O)c1ccccc1) + O=COc1ccccc1: 0, -12
O=C(Oc1ccccc1)C(=O)c1ccccc1 + hydroxylamine (NO) -> O=C(Oc1ccccc1)C(=NO)c1ccccc1 + water (O): -50, -44
O=C(Oc1ccccc1)C(=O)c1ccccc1 + nitric acid (O[N+](=O)[O-]) -> O=C(Oc1ccc([N+](=O)[O-])cc1)C(=O)c1ccccc1 + water (O): -124, -117
O=C(Oc1ccccc1)C(=O)c1ccccc1 + water (O) -> O=C(O)C(=O)c1ccccc1 + phenol (Oc1ccccc1): -16, -22
O=C(Oc1ccccc1)C(=O)c1ccccc1 + hydrogen ([H][H]) -> O=C(Oc1ccccc1)C(O)c1ccccc1: -86, -48
O=C(Oc1ccccc1)C(=O)c1ccccc1 + methane (C) -> toluene (Cc1ccccc1) + O=CC(=O)Oc1ccccc1: 44, 29
O=C(S)C(=O)S + methane (C) -> CC(=O)S + O=CS: 18, 3